Conformers, calculated (isolated molecules, atoms numbered as in the SMILES, hydrogens last, ±0.4 kJ/mol)

CN[C@@]1(C(=O)O)CCCC[C@@H]2NCC[C@@H](N(C)C)[C@@H]21

conformer  shape                                                                                                                                                                          energy above the lowest (kJ/mol)
1          C1-N2-C3-C4 -59°; N2-C3-C4-O5 -61°; C3-C4-O6-H24 -176°; C14-C15-N16-C17 -82°; C10 on C11 axial; N16 on C15 equatorial; C3 on C19 equatorial                                    0.00
2          C1-N2-C3-C4 -161°; N2-C3-C4-O5 -164°; C3-C4-O6-H24 -4°; C14-C15-N16-C17 49°; hydrogen bond N2-H···N16 1.92 Å; hydrogen bond O6-H···N2 1.79 Å; hydrogen bond N12-H···O5 2.12 Å  2.19
3          C1-N2-C3-C4 -63°; N2-C3-C4-O5 -19°; C3-C4-O6-H24 30°; C14-C15-N16-C17 -76°; C10 on C11 axial; N16 on C15 equatorial; C3 on C19 equatorial; hydrogen bond O6-H···N16 1.69 Å     5.13
4          C1-N2-C3-C4 63°; N2-C3-C4-O5 95°; C3-C4-O6-H24 173°; C14-C15-N16-C17 -89°; C10 on C11 axial; N16 on C15 equatorial; C3 on C19 equatorial                                       8.58

CN[C@@]1(C(=O)O)CCCC[C@@H]2NCC[C@@H](N(C)C)[C@H]21

conformer  shape                                                                                                                                          energy above the lowest (kJ/mol)
1          C1-N2-C3-C4 -145°; N2-C3-C4-O5 -170°; C3-C4-O6-H24 -3°; C14-C15-N16-C17 -77°; hydrogen bond N2-H···N16 1.98 Å; hydrogen bond O6-H···N2 1.78 Å  0.00
2          C1-N2-C3-C4 -165°; N2-C3-C4-O5 -162°; C3-C4-O6-H24 -6°; C14-C15-N16-C17 -82°; hydrogen bond N2-H···N16 1.98 Å; hydrogen bond O6-H···N2 1.84 Å  7.41
3          C1-N2-C3-C4 -74°; N2-C3-C4-O5 10°; C3-C4-O6-H24 -175°; C14-C15-N16-C17 -137°                                                                   10.48
4          C1-N2-C3-C4 -67°; N2-C3-C4-O5 -3°; C3-C4-O6-H24 -179°; C14-C15-N16-C17 -85°; hydrogen bond N2-H···N16 2.06 Å                                   13.44
5          C1-N2-C3-C4 -76°; N2-C3-C4-O5 -161°; C3-C4-O6-H24 177°; C14-C15-N16-C17 -87°; hydrogen bond N2-H···N16 2.17 Å                                  16.28

CN[C@@]1(C(=O)O)CCCC[C@H]2NCC[C@H](N(C)C)[C@@H]21

conformer  shape                                                                                                                                          energy above the lowest (kJ/mol)
1          C1-N2-C3-C4 -50°; N2-C3-C4-O5 109°; C3-C4-O6-H24 171°; C14-C15-N16-C17 77°; C10 on C11 equatorial; N16 on C15 axial; C3 on C19 equatorial      0.00
2          C1-N2-C3-C4 -148°; N2-C3-C4-O5 -175°; C3-C4-O6-H24 -1°; C14-C15-N16-C17 159°; hydrogen bond N2-H···N16 1.86 Å; hydrogen bond O6-H···N2 1.72 Å  6.46
3          C1-N2-C3-C4 -54°; N2-C3-C4-O5 137°; C3-C4-O6-H24 179°; C14-C15-N16-C17 167°; hydrogen bond N2-H···N16 2.06 Å                                   8.08
4          C1-N2-C3-C4 -54°; N2-C3-C4-O5 -44°; C3-C4-O6-H24 -178°; C14-C15-N16-C17 166°; hydrogen bond N2-H···N16 2.03 Å                                  8.28
5          C1-N2-C3-C4 -58°; N2-C3-C4-O5 141°; C3-C4-O6-H24 -14°; C14-C15-N16-C17 156°; hydrogen bond N2-H···N16 2.05 Å; hydrogen bond O6-H···N16 1.91 Å  14.59

CN[C@@]1(C(=O)O)CO[C@@](O)(C(C)(C)CC=O)C1

conformer  shape                                                                                                                                                            energy above the lowest (kJ/mol)
1          C1-N2-C3-C4 79°; N2-C3-C4-O5 -156°; C3-C4-O6-H22 -6°; O8-C9-O10-H25 -67°; O8-C9-C11-C12 54°; hydrogen bond O6-H···N2 1.93 Å; hydrogen bond O10-H···O5 1.89 Å     0.00
2          C1-N2-C3-C4 -161°; N2-C3-C4-O5 16°; C3-C4-O6-H22 -1°; O8-C9-O10-H25 70°; O8-C9-C11-C12 -164°; hydrogen bond O6-H···O10 1.73 Å; hydrogen bond O10-H···O16 1.72 Å  1.29
3          C1-N2-C3-C4 -65°; N2-C3-C4-O5 -4°; C3-C4-O6-H22 8°; O8-C9-O10-H25 70°; O8-C9-C11-C12 -164°; hydrogen bond O6-H···O10 1.75 Å; hydrogen bond O10-H···O16 1.72 Å    1.96
4          C1-N2-C3-C4 79°; N2-C3-C4-O5 -156°; C3-C4-O6-H22 -6°; O8-C9-O10-H25 -68°; O8-C9-C11-C12 54°; hydrogen bond O6-H···N2 1.92 Å; hydrogen bond O10-H···O5 1.87 Å     8.08
5          C1-N2-C3-C4 -80°; N2-C3-C4-O5 161°; C3-C4-O6-H22 4°; O8-C9-O10-H25 -51°; O8-C9-C11-C12 56°; hydrogen bond O6-H···N2 1.90 Å; hydrogen bond O10-H···O5 1.95 Å      9.28

CN[C@@]1(C(=O)O)Cc2c(/C=N/O)ncnc2[C@@H](C)N1C(=O)OC

conformer  shape                                                                                                                            energy above the lowest (kJ/mol)
1          C1-N2-C3-C4 167°; N2-C3-C4-O5 -165°; C3-C4-O6-H28 178°; C8-C9-C10-N11 18°; C10-N11-O12-H32 -179°                                 0.00
2          C1-N2-C3-C4 -71°; N2-C3-C4-O5 21°; C3-C4-O6-H28 -177°; C8-C9-C10-N11 12°; C10-N11-O12-H32 180°; hydrogen bond N2-H···O21 2.23 Å  6.17
3          C1-N2-C3-C4 66°; N2-C3-C4-O5 -176°; C3-C4-O6-H28 175°; C8-C9-C10-N11 18°; C10-N11-O12-H32 -178°                                  16.12
4          C1-N2-C3-C4 -174°; N2-C3-C4-O5 -158°; C3-C4-O6-H28 175°; C8-C9-C10-N11 15°; C10-N11-O12-H32 -178°                                20.81

CN[C@@]1(C(=O)O)Cc2c(/C=N\O)ncnc2[C@@H](C)N1C(=O)OC

conformer  shape                                                                                                                             energy above the lowest (kJ/mol)
1          C1-N2-C3-C4 167°; N2-C3-C4-O5 -164°; C3-C4-O6-H28 178°; C8-C9-C10-N11 179°; C10-N11-O12-H32 0°; hydrogen bond O12-H···N13 1.72 Å  0.00
2          C1-N2-C3-C4 -73°; N2-C3-C4-O5 176°; C3-C4-O6-H28 180°; C8-C9-C10-N11 -57°; C10-N11-O12-H32 -178°                                  16.64
3          C1-N2-C3-C4 -163°; N2-C3-C4-O5 27°; C3-C4-O6-H28 -178°; C8-C9-C10-N11 54°; C10-N11-O12-H32 176°                                   20.46